Calculated geometry and vibrations (isolated molecules, Å, at the energy minimum):

C=CC[C@H]1CC[C@@H]1[N+](=O)[O-], C7H11NO2

21
C=CC[C@H]1CC[C@@H]1[N+](=O)[O-] C7H11NO2
C -1.9660 1.2966 -1.7546
C -1.0345 0.3512 -1.8674
C 0.3826 0.5053 -1.4094
C 0.6689 -0.4012 -0.2277
C 2.0023 -0.2826 0.5476
C 1.2107 -0.5407 1.8500
C -0.0487 -0.0912 1.0932
N -1.2995 -0.8406 1.3944
O -1.3219 -2.0319 1.1207
O -2.2142 -0.2237 1.9196
H -1.7294 2.2722 -1.3495
H -2.9856 1.1223 -2.0655
H -1.3088 -0.6181 -2.2703
H 1.0743 0.2599 -2.2194
H 0.5689 1.5442 -1.1260
H 0.4821 -1.4465 -0.4758
H 2.3903 0.7347 0.5096
H 2.7941 -0.9809 0.2930
H 1.1512 -1.6043 2.0700
H 1.4740 0.0160 2.7442
H -0.2908 0.9592 1.2233

Harmonic vibrations (cm^-1): 40, 54, 68, 103, 172, 242, 254, 334, 397, 439, 475, 568, 666, 706, 733, 833, 848, 895, 938, 942, 950, 952, 1015, 1017, 1042, 1053, 1116, 1140, 1177, 1218, 1241, 1259, 1267, 1272, 1291, 1310, 1329, 1347, 1403, 1409, 1460, 1487, 1490, 1509, 1607, 1694, 3025, 3067, 3070, 3086, 3088, 3134, 3137, 3142, 3150, 3157, 3238
Zero-point energy: 110.2 kcal/mol
Entropy at 298.15 K (vibrations below 60 cm^-1 counted as 60): 417.9 J/(mol K)
Rotational constants (GHz): 1.543, 1.249, 0.821

C=CC[C@H]1CC[C@H]1[SiH3], C7H14Si

22
C=CC[C@H]1CC[C@H]1[SiH3] C7H14Si
C -1.3835 1.3297 -2.6491
C -0.8414 0.1625 -2.3049
C -0.8820 -0.4172 -0.9261
C 0.5089 -0.5041 -0.3196
C 1.2334 0.8060 0.0515
C 1.8166 0.0935 1.2895
C 0.6965 -0.9807 1.1531
Si -0.7270 -0.6913 2.3290
H -1.3069 1.7127 -3.6565
H -1.9242 1.9291 -1.9281
H -0.3022 -0.4106 -3.0527
H -1.5251 0.2018 -0.2945
H -1.3228 -1.4182 -0.9554
H 1.1506 -1.1056 -0.9692
H 1.9286 1.2250 -0.6718
H 0.5138 1.5746 0.3359
H 1.8697 0.6637 2.2165
H 2.7983 -0.3311 1.0848
H 1.0256 -2.0158 1.2638
H -1.1487 0.7264 2.3059
H -1.8949 -1.5342 1.9971
H -0.2833 -1.0162 3.7008

Harmonic vibrations (cm^-1): 70, 72, 116, 140, 171, 206, 247, 359, 401, 448, 542, 597, 664, 690, 734, 796, 880, 903, 935, 942, 943, 948, 964, 969, 982, 1009, 1018, 1029, 1066, 1113, 1152, 1204, 1222, 1239, 1264, 1269, 1276, 1300, 1319, 1335, 1391, 1458, 1484, 1490, 1509, 1693, 2236, 2242, 2243, 3015, 3030, 3050, 3056, 3060, 3065, 3104, 3126, 3137, 3146, 3234
Zero-point energy: 117.7 kcal/mol
Entropy at 298.15 K (vibrations below 60 cm^-1 counted as 60): 406.4 J/(mol K)
Rotational constants (GHz): 2.753, 1.011, 0.851

C=CC[C@H]1CC[C@@H]1[SiH3], C7H14Si

22
C=CC[C@H]1CC[C@@H]1[SiH3] C7H14Si
C 1.1762 2.0293 -1.9244
C 0.3189 2.0145 -0.9048
C -0.8900 1.1370 -0.8248
C -0.8079 0.1533 0.3286
C -1.9035 -0.9262 0.4515
C -0.8152 -1.9358 0.8678
C 0.2537 -0.9850 0.2529
Si 1.8735 -0.8153 1.1612
H 1.0248 1.3998 -2.7919
H 2.0465 2.6692 -1.9203
H 0.5059 2.6570 -0.0498
H -1.7866 1.7516 -0.6980
H -1.0049 0.5848 -1.7610
H -0.7094 0.6952 1.2741
H -2.7237 -0.7427 1.1430
H -2.3109 -1.1685 -0.5308
H -0.8748 -2.9441 0.4649
H -0.7224 -1.9958 1.9529
H 0.4197 -1.2451 -0.7967
H 2.5374 -2.1332 1.2691
H 1.5902 -0.3273 2.5299
H 2.8026 0.1273 0.5067

Harmonic vibrations (cm^-1): 52, 68, 98, 115, 157, 221, 231, 342, 395, 442, 527, 599, 637, 673, 740, 825, 888, 914, 934, 935, 945, 947, 962, 966, 976, 1009, 1022, 1042, 1092, 1121, 1124, 1220, 1221, 1247, 1261, 1265, 1286, 1295, 1318, 1334, 1388, 1458, 1486, 1487, 1506, 1693, 2230, 2234, 2252, 3013, 3022, 3038, 3052, 3052, 3064, 3109, 3122, 3136, 3144, 3234
Zero-point energy: 117.5 kcal/mol
Entropy at 298.15 K (vibrations below 60 cm^-1 counted as 60): 412.5 J/(mol K)
Rotational constants (GHz): 1.980, 1.325, 0.873

C=CC[C@H]1CC[C@@H]1c1ccc(C(F)(F)F)cc1, C14H15F3

32
C=CC[C@H]1CC[C@@H]1c1ccc(C(F)(F)F)cc1 C14H15F3
C -0.7390 3.0276 -1.1454
C -1.6326 2.1172 -0.7624
C -2.1943 1.0540 -1.6537
C -1.8245 -0.3378 -1.1746
C -2.1334 -1.5541 -2.0731
C -0.7904 -2.1671 -1.6239
C -0.3269 -0.7469 -1.2129
C 0.5257 -0.5551 0.0011
C 0.1609 -1.1069 1.2318
C 0.9427 -0.9158 2.3618
C 2.1119 -0.1669 2.2731
C 2.9299 0.0833 3.5023
F 2.8707 -0.9409 4.3621
F 2.5061 1.1692 4.1693
F 4.2203 0.2884 3.2154
C 2.4930 0.3896 1.0586
C 1.7008 0.1925 -0.0652
H -0.3470 3.7587 -0.4533
H -0.3786 3.0633 -2.1657
H -1.9673 2.1085 0.2701
H -3.2844 1.1375 -1.6946
H -1.8207 1.1946 -2.6713
H -2.2156 -0.5093 -0.1680
H -2.1067 -1.2702 -3.1256
H -3.0442 -2.1155 -1.8782
H -0.1888 -2.6928 -2.3614
H -0.9170 -2.8030 -0.7484
H 0.1440 -0.2558 -2.0682
H -0.7442 -1.6947 1.3119
H 0.6511 -1.3508 3.3068
H 3.4028 0.9678 0.9906
H 1.9955 0.6316 -1.0090

Harmonic vibrations (cm^-1): 9, 33, 34, 64, 69, 95, 118, 164, 188, 221, 246, 288, 354, 365, 404, 413, 425, 440, 459, 523, 561, 585, 609, 641, 650, 679, 747, 754, 799, 822, 852, 856, 891, 919, 933, 942, 944, 975, 977, 990, 1013, 1030, 1036, 1047, 1091, 1100, 1120, 1134, 1159, 1173, 1203, 1206, 1219, 1228, 1242, 1252, 1261, 1265, 1292, 1307, 1324, 1333, 1341, 1359, 1376, 1401, 1452, 1458, 1486, 1489, 1510, 1560, 1627, 1667, 1694, 3016, 3034, 3046, 3058, 3066, 3067, 3118, 3131, 3137, 3145, 3178, 3182, 3207, 3210, 3233
Zero-point energy: 162.0 kcal/mol
Entropy at 298.15 K (vibrations below 60 cm^-1 counted as 60): 532.6 J/(mol K)
Rotational constants (GHz): 0.914, 0.227, 0.203

C=CC[C@H]1CC[C@H]1c1ccco1, C11H14O

26
C=CC[C@H]1CC[C@H]1c1ccco1 C11H14O
C -3.4770 0.6405 -0.1695
C -2.5022 0.7081 -1.0754
C -1.1893 -0.0005 -0.9642
C -0.0432 0.9873 -0.8398
C 0.0712 1.8263 0.4503
C 1.6041 1.6580 0.3760
C 1.4059 0.4559 -0.5760
C 1.4393 -0.8534 0.1133
C 1.5049 -1.2424 1.4136
C 1.4101 -2.6730 1.4178
C 1.2943 -3.0429 0.1214
O 1.3091 -1.9505 -0.6903
H -3.3755 0.0261 0.7159
H -4.3993 1.1897 -0.2918
H -2.6396 1.3370 -1.9499
H -1.0260 -0.6293 -1.8436
H -1.1990 -0.6593 -0.0926
H -0.0162 1.6427 -1.7131
H -0.3531 1.2883 1.2984
H -0.3323 2.8357 0.4339
H 2.0760 2.4883 -0.1457
H 2.1442 1.4709 1.3014
H 2.0496 0.4154 -1.4540
H 1.6065 -0.5950 2.2663
H 1.4297 -3.3305 2.2685
H 1.2076 -3.9932 -0.3712

Harmonic vibrations (cm^-1): 51, 59, 80, 92, 113, 188, 229, 285, 354, 382, 429, 504, 596, 610, 644, 686, 734, 748, 793, 814, 874, 880, 897, 904, 930, 934, 943, 957, 983, 1012, 1018, 1033, 1045, 1078, 1116, 1122, 1164, 1171, 1205, 1216, 1238, 1246, 1265, 1268, 1273, 1279, 1317, 1335, 1368, 1388, 1429, 1458, 1484, 1490, 1506, 1551, 1637, 1693, 3025, 3046, 3062, 3071, 3075, 3082, 3120, 3134, 3135, 3144, 3233, 3257, 3268, 3292
Zero-point energy: 140.2 kcal/mol
Entropy at 298.15 K (vibrations below 60 cm^-1 counted as 60): 442.3 J/(mol K)
Rotational constants (GHz): 1.395, 0.676, 0.549